Computed reaction energies (gas phase, 298.15 K, ±0.02 eV):

| reaction | reaction enthalpy (eV) | Gibbs energy of reaction (eV) |
| --- | --- | --- |
| O=C(O)C(=O)CCCl -> O=CCCCl + carbon dioxide, O=C=O | -0.311 | -0.791 |
| O=C(O)C(=O)CCCl + methane, C -> acetic acid, CC(=O)O + O=CCCCl | 0.083 | -0.050 |
| O=C(O)C(=O)CCCl + chlorine, ClCl -> O=C(O)C(=O)C(Cl)CCl + hydrogen chloride, Cl | -1.063 | -1.033 |
| O=C(O)C(=O)CCCl + hydrogen, [H][H] -> O=C(O)C(O)CCCl | -0.915 | -0.539 |